Conformers, computed (gas phase, atoms numbered as in the SMILES, hydrogens last, from a machine-learned potential, ±0.1 kcal/mol):

**C[Si](C)(C)C[C@@](O)(C#N)c1ccc(N)cc1**

conformer  shape                                                                                                 relative energy (kcal/mol)
1          C1-Si2-C5-C6 49°; Si2-C5-C6-O7 174°; C5-C6-O7-H28 -174°; C5-C6-C10-C11 -110°; C12-C13-N14-H31 -25°    0.00
2          C1-Si2-C5-C6 -169°; Si2-C5-C6-O7 -176°; C5-C6-O7-H28 -172°; C5-C6-C10-C11 -118°; C12-C13-N14-H31 25°  0.81
3          C1-Si2-C5-C6 -43°; Si2-C5-C6-O7 -172°; C5-C6-O7-H28 -171°; C5-C6-C10-C11 61°; C12-C13-N14-H31 26°     0.92
4          C1-Si2-C5-C6 -163°; Si2-C5-C6-O7 -45°; C5-C6-O7-H28 -171°; C5-C6-C10-C11 72°; C12-C13-N14-H31 26°     0.97
5          C1-Si2-C5-C6 -74°; Si2-C5-C6-O7 172°; C5-C6-O7-H28 49°; C5-C6-C10-C11 -108°; C12-C13-N14-H31 -26°     1.08

**C[Si](C)(C)C[C@@](O)(C#N)c1ccc([N+](=O)[O-])cc1**

conformer  shape                                                                                                relative energy (kcal/mol)
1          C1-Si2-C5-C6 167°; Si2-C5-C6-O7 174°; C5-C6-O7-H30 -180°; C5-C6-C10-C11 69°; C12-C13-N14-O15 1°      0.00
2          C1-Si2-C5-C6 -74°; Si2-C5-C6-O7 171°; C5-C6-O7-H30 49°; C5-C6-C10-C11 70°; C12-C13-N14-O15 179°      0.65
3          C1-Si2-C5-C6 -44°; Si2-C5-C6-O7 -172°; C5-C6-O7-H30 -177°; C5-C6-C10-C11 -117°; C12-C13-N14-O15 -2°  0.88
4          C1-Si2-C5-C6 -72°; Si2-C5-C6-O7 -60°; C5-C6-O7-H30 -179°; C5-C6-C10-C11 -93°; C12-C13-N14-O15 -178°  1.17

**C[Si](C)(C)C[C@@](O)(C#N)c1cccs1**

conformer  shape                                                                         relative energy (kcal/mol)
1          C1-Si2-C5-C6 168°; Si2-C5-C6-O7 172°; C5-C6-O7-H26 47°; C5-C6-C10-C11 -107°   0.00
2          C1-Si2-C5-C6 39°; Si2-C5-C6-O7 -65°; C5-C6-O7-H26 -170°; C5-C6-C10-C11 -118°  0.39
3          C1-Si2-C5-C6 -49°; Si2-C5-C6-O7 66°; C5-C6-O7-H26 174°; C5-C6-C10-C11 109°    0.66
4          C1-Si2-C5-C6 82°; Si2-C5-C6-O7 -46°; C5-C6-O7-H26 -175°; C5-C6-C10-C11 89°    1.11
5          C1-Si2-C5-C6 54°; Si2-C5-C6-O7 54°; C5-C6-O7-H26 171°; C5-C6-C10-C11 120°     1.27

**Cc1ccc([C@@](C)(O)C#N)cc1**

conformer  shape                                 relative energy (kcal/mol)
1          C4-C5-C6-C7 100°; C5-C6-O8-H21 54°    0.00
2          C4-C5-C6-C7 81°; C5-C6-O8-H21 -176°   1.25
3          C4-C5-C6-C7 -178°; C5-C6-O8-H21 -42°  2.78

**Cc1ccc([C@@](O)(C#N)CBr)cc1**

conformer  shape                                                     relative energy (kcal/mol)
1          C4-C5-C6-O7 26°; C5-C6-O7-H19 -170°; C5-C6-C10-Br11 176°  0.00
2          C4-C5-C6-O7 44°; C5-C6-O7-H19 50°; C5-C6-C10-Br11 -62°    1.50
3          C4-C5-C6-O7 35°; C5-C6-O7-H19 61°; C5-C6-C10-Br11 -177°   2.02
4          C4-C5-C6-O7 25°; C5-C6-O7-H19 53°; C5-C6-C10-Br11 60°     2.18
5          C4-C5-C6-O7 43°; C5-C6-O7-H19 174°; C5-C6-C10-Br11 -63°   2.83

**Cc1ccc([C@@](O)(C#N)CC(C)(C)C)cc1**

conformer  shape                                                                        relative energy (kcal/mol)
1          C4-C5-C6-O7 49°; C5-C6-O7-H22 54°; C5-C6-C10-C11 -56°; C6-C10-C11-C12 73°    0.00
2          C4-C5-C6-O7 40°; C5-C6-O7-H22 52°; C5-C6-C10-C11 168°; C6-C10-C11-C12 -78°   0.33
3          C4-C5-C6-O7 -146°; C5-C6-O7-H22 53°; C5-C6-C10-C11 170°; C6-C10-C11-C12 47°  0.35
4          C4-C5-C6-O7 54°; C5-C6-O7-H22 48°; C5-C6-C10-C11 -70°; C6-C10-C11-C12 168°   0.89
5          C4-C5-C6-O7 14°; C5-C6-O7-H22 -176°; C5-C6-C10-C11 57°; C6-C10-C11-C12 -73°  1.72